**Reaction energies, calculated (gas phase, 298.15 K, ±0.02 eV)**

reaction	reaction enthalpy (eV)
CCC1CCC(C)N1 + C (methane) → CC (ethane) + CC1CCC(C)N1	0.119